A distorted molecule, computed positions (Å) and forces (eV/Å, ±0.009). Atoms in the order of the SMILES, hydrogens last

OC[C@@H](O)CBr

Energy above the relaxed shape: 0.27 eV

atom x y z Fx Fy Fz
O1 1.49 -1.31 -0.16 -0.02 -0.03 0.03
C2 0.65 -0.59 -1.03 -0.09 -0.03 -0.06
C3 -0.47 0.11 -0.27 0.38 -0.26 -0.25
O4 -1.19 -0.93 0.38 -0.01 0.04 0.02
C5 0.09 1.11 0.71 2.08 -1.10 -1.35
Br6 -1.23 1.87 1.65 -2.87 1.69 2.08
H7 0.92 -1.90 0.34 0.02 0.02 -0.02
H8 0.20 -1.24 -1.78 0.02 -0.02 -0.01
H9 1.27 0.15 -1.54 -0.01 0.01 0.01
H10 -1.12 0.63 -0.99 -0.02 0.03 0.01
H11 -1.82 -0.52 0.98 0.00 -0.03 -0.02
H12 0.60 1.92 0.20 0.26 -0.20 -0.19
H13 0.75 0.64 1.43 0.24 -0.12 -0.26

Bond to hydrogen, length, relaxed length, force on H away from its neighbour:
O1–H7 0.96 0.96 -0.03
C2–H8 1.09 1.09 0.01
C2–H9 1.09 1.09 0.00
C3–H10 1.10 1.10 0.02
O4–H11 0.96 0.96 -0.03
C5–H12 1.08 1.08 0.06
C5–H13 1.08 1.08 0.03